**Electron affinities of radicals (computed, isolated molecules, 298.15 K, machine-learned potential, ±1.9 kJ/mol)**

{"radical": "C[CH]C(=O)NCCO", "anion": "C[CH-]C(=O)NCCO", "electron_affinity_kj_per_mol": 170.7}
{"radical": "CCC(=O)[N]CCO", "anion": "CCC(=O)[N-]CCO", "electron_affinity_kj_per_mol": 292.8}
{"radical": "CCC(=O)NCC[O]", "anion": "CCC(=O)NCC[O-]", "electron_affinity_kj_per_mol": 223.6}